Conformers of C#Cc1cc(OC)co1 (computed, isolated molecules, atoms numbered as in the SMILES, hydrogens last, ±0.4 kJ/mol):

{"conformer": "1", "shape": "C4-C5-O6-C7 180°", "delta_e_kj_per_mol": 0.00}
{"conformer": "2", "shape": "C4-C5-O6-C7 1°", "delta_e_kj_per_mol": 6.54}

15
C#Cc1cc(OC)co1 conformer 1, 0.00 kJ/mol
C 3.0960 0.0496 2.8193
C 2.1868 0.0451 2.0262
C 1.1290 0.0354 1.0887
C 1.0997 -0.2552 -0.2409
C -0.2585 -0.0920 -0.6393
O -0.6824 -0.2958 -1.9025
C -2.0713 -0.0800 -2.0781
C -0.9563 0.2850 0.4691
O -0.1113 0.3669 1.5390
H 3.8916 0.0535 3.5220
H 1.9302 -0.5463 -0.8572
H -2.6485 -0.7675 -1.4566
H -2.3353 0.9484 -1.8234
H -2.2838 -0.2645 -3.1250
H -1.9859 0.5173 0.6588

15
C#Cc1cc(OC)co1 conformer 2, 6.54 kJ/mol
C 1.5218 1.2768 3.3689
C 0.8714 1.0357 2.3815
C 0.1246 0.7428 1.2190
C 0.3664 -0.1077 0.1783
C -0.7524 0.0304 -0.6964
O -0.9961 -0.5929 -1.8708
C -0.0050 -1.5265 -2.2608
C -1.5852 0.9458 -0.1283
O -1.0565 1.3884 1.0457
H 2.0916 1.4906 4.2385
H 1.2312 -0.7365 0.0729
H 0.9613 -1.0377 -2.3956
H 0.0912 -2.3249 -1.5233
H -0.3348 -1.9433 -3.2058
H -2.5296 1.3590 -0.4238